## Conformers of C=CC/C=C\OCB(O)O (calculated, isolated molecules, atoms numbered as in the SMILES, hydrogens last, machine-learned potential, ±0.1 kcal/mol)

conformer: shape | energy above the lowest (kcal/mol)
- 1: C1-C2-C3-C4 -116°; C2-C3-C4-C5 79°; C4-C5-O6-C7 -159°; C5-O6-C7-B8 83°; O6-C7-B8-O9 8° | 0.00
- 2: C1-C2-C3-C4 -117°; C2-C3-C4-C5 -111°; C4-C5-O6-C7 -161°; C5-O6-C7-B8 79°; O6-C7-B8-O9 -178° | 1.69
- 3: C1-C2-C3-C4 -121°; C2-C3-C4-C5 72°; C4-C5-O6-C7 175°; C5-O6-C7-B8 160°; O6-C7-B8-O9 -10° | 2.98
- 4: C1-C2-C3-C4 -117°; C2-C3-C4-C5 -114°; C4-C5-O6-C7 -165°; C5-O6-C7-B8 79°; O6-C7-B8-O9 4° | 4.38